Weakest bonds of unstable molecules, computed (isolated molecules, 298.15 K, machine-learned potential, ±2 kJ/mol)

molecule: weakest bond, bond dissociation enthalpy (kJ/mol)
- CS(=O)(=O)C=CC(=O)OO: O-O, 195.0
- NCCC(=O)OO[N+](=O)[O-]: N-O, 122.5